Conformers, calculated (isolated molecules, atoms numbered as in the SMILES, hydrogens last, from a machine-learned potential, ±0.4 kJ/mol):

**CC[C@@]1(CN(C(C)=O)C2CCCCCCC2)CCCS1**

{"conformer": "1", "shape": "C1-C2-C3-C4 -176°; C2-C3-C4-N5 54°; C3-C4-N5-C6 -110°; C4-N5-C6-C7 4°; C4-N5-C9-C10 -122°", "relative_energy_kj_per_mol": 0.0}
{"conformer": "2", "shape": "C1-C2-C3-C4 65°; C2-C3-C4-N5 61°; C3-C4-N5-C6 100°; C4-N5-C6-C7 173°; C4-N5-C9-C10 133°", "relative_energy_kj_per_mol": 2.2}
{"conformer": "3", "shape": "C1-C2-C3-C4 58°; C2-C3-C4-N5 169°; C3-C4-N5-C6 114°; C4-N5-C6-C7 -15°; C4-N5-C9-C10 144°", "relative_energy_kj_per_mol": 3.4}
{"conformer": "4", "shape": "C1-C2-C3-C4 71°; C2-C3-C4-N5 -63°; C3-C4-N5-C6 110°; C4-N5-C6-C7 -8°; C4-N5-C9-C10 134°", "relative_energy_kj_per_mol": 5.0}
{"conformer": "5", "shape": "C1-C2-C3-C4 -60°; C2-C3-C4-N5 -86°; C3-C4-N5-C6 -99°; C4-N5-C6-C7 178°; C4-N5-C9-C10 114°", "relative_energy_kj_per_mol": 9.9}

**O=C(N[C@@H]1CSCC[C@@H]2CCCC[C@@H]21)C1CCCC1**

{"conformer": "1", "shape": "O1-C2-N3-C4 -6°; C2-N3-C4-C5 -129°; O1-C2-C15-C16 -81°", "relative_energy_kj_per_mol": 0.0}
{"conformer": "2", "shape": "O1-C2-N3-C4 -5°; C2-N3-C4-C5 -129°; O1-C2-C15-C16 33°", "relative_energy_kj_per_mol": 0.6}
{"conformer": "3", "shape": "O1-C2-N3-C4 -9°; C2-N3-C4-C5 -125°; O1-C2-C15-C16 53°", "relative_energy_kj_per_mol": 6.5}
{"conformer": "4", "shape": "O1-C2-N3-C4 -11°; C2-N3-C4-C5 -73°; O1-C2-C15-C16 11°", "relative_energy_kj_per_mol": 8.6}
{"conformer": "5", "shape": "O1-C2-N3-C4 -13°; C2-N3-C4-C5 -75°; O1-C2-C15-C16 -20°; C8 on C9 axial; C4 on C14 equatorial", "relative_energy_kj_per_mol": 11.0}

**O=C(N[C@@H]1CSCC[C@@H]2CCCC[C@H]21)C1CCCC1**

{"conformer": "1", "shape": "O1-C2-N3-C4 -1°; C2-N3-C4-C5 -123°; O1-C2-C15-C16 -82°; C8 on C9 equatorial; C4 on C14 equatorial", "relative_energy_kj_per_mol": 0.0}
{"conformer": "2", "shape": "O1-C2-N3-C4 0°; C2-N3-C4-C5 -78°; O1-C2-C15-C16 -74°; C8 on C9 equatorial; C4 on C14 equatorial", "relative_energy_kj_per_mol": 2.5}
{"conformer": "3", "shape": "O1-C2-N3-C4 -12°; C2-N3-C4-C5 -77°; O1-C2-C15-C16 -42°; C8 on C9 equatorial; C4 on C14 equatorial", "relative_energy_kj_per_mol": 2.5}
{"conformer": "4", "shape": "O1-C2-N3-C4 -10°; C2-N3-C4-C5 -83°; O1-C2-C15-C16 75°", "relative_energy_kj_per_mol": 9.2}

**O=C(N[C@@H]1CSCC[C@H]2CCCC[C@@H]21)C1CCCC1**

{"conformer": "1", "shape": "O1-C2-N3-C4 -1°; C2-N3-C4-C5 -128°; O1-C2-C15-C16 45°", "relative_energy_kj_per_mol": 0.0}
{"conformer": "2", "shape": "O1-C2-N3-C4 1°; C2-N3-C4-C5 -154°; O1-C2-C15-C16 83°; C8 on C9 equatorial; C4 on C14 equatorial", "relative_energy_kj_per_mol": 1.7}
{"conformer": "3", "shape": "O1-C2-N3-C4 5°; C2-N3-C4-C5 -149°; O1-C2-C15-C16 -71°; C8 on C9 equatorial; C4 on C14 equatorial", "relative_energy_kj_per_mol": 2.4}
{"conformer": "4", "shape": "O1-C2-N3-C4 -7°; C2-N3-C4-C5 -85°; O1-C2-C15-C16 -39°; C8 on C9 equatorial; C4 on C14 equatorial", "relative_energy_kj_per_mol": 3.1}
{"conformer": "5", "shape": "O1-C2-N3-C4 2°; C2-N3-C4-C5 -159°; O1-C2-C15-C16 1°; C8 on C9 equatorial; C4 on C14 equatorial", "relative_energy_kj_per_mol": 6.0}